Bonds broken and formed (calculated, isolated molecules, 298.15 K, bond dissociation enthalpies in kcal/mol, from a machine-learned potential, ±0.5 kcal/mol):

COCC1C=CCC1 + [H][H] -> CC1C=CCC1 + CO: ΔH -15.9 kcal/mol
  broken: C-O in COCC1C=CCC1 86.3, H-H in [H][H] 104.1
  formed: C-H in CC1C=CCC1 101.6, O-H in CO 104.7